# Proton affinities (calculated, isolated molecules, 298.15 K, machine-learned potential, ±2 kJ/mol)

## Cc1ccc2cc(N(C)C)oc2c1

ion formed	atom	proton affinity (kJ/mol)
Cc1ccc2cc([NH+](C)C)oc2c1	N	911.0

## Cc1ccc2cc(O)oc2c1

ion formed	atom	proton affinity (kJ/mol)
Cc1ccc2cc([OH2+])oc2c1	O	706.6